Conformers (computed, isolated molecules, atoms numbered as in the SMILES, hydrogens last, ±0.004 eV):

CCO[C@@H]1CCOC[C@@H]2NC[C@@H](C)[C@H]21:

{"conformer": "1", "shape": "C1-C2-O3-C4 -170°; C2-O3-C4-C5 -73°", "delta_e_ev": 0.000}
{"conformer": "2", "shape": "C1-C2-O3-C4 -172°; C2-O3-C4-C5 66°", "delta_e_ev": 0.040}
{"conformer": "3", "shape": "C1-C2-O3-C4 -71°; C2-O3-C4-C5 -65°", "delta_e_ev": 0.072}
{"conformer": "4", "shape": "C1-C2-O3-C4 -169°; C2-O3-C4-C5 78°", "delta_e_ev": 0.126}

CCO[C@@H]1CCOC[C@@H]2NC[C@H](C)[C@@H]21:

{"conformer": "1", "shape": "C1-C2-O3-C4 -174°; C2-O3-C4-C5 -71°", "delta_e_ev": 0.000}
{"conformer": "2", "shape": "C1-C2-O3-C4 -173°; C2-O3-C4-C5 -70°; hydrogen bond N10-H···O3 2.30 Å", "delta_e_ev": 0.019}
{"conformer": "3", "shape": "C1-C2-O3-C4 -73°; C2-O3-C4-C5 -63°", "delta_e_ev": 0.086}
{"conformer": "4", "shape": "C1-C2-O3-C4 107°; C2-O3-C4-C5 -77°", "delta_e_ev": 0.099}

CCO[C@@H]1CCOCC[C@@H](NC(C)=O)O1:

{"conformer": "1", "shape": "C1-C2-O3-C4 -176°; C2-O3-C4-C5 -161°; C9-C10-N11-C12 -126°; C10-N11-C12-C13 -179°", "delta_e_ev": 0.000}
{"conformer": "2", "shape": "C1-C2-O3-C4 180°; C2-O3-C4-C5 -169°; C9-C10-N11-C12 -82°; C10-N11-C12-C13 -172°", "delta_e_ev": 0.072}
{"conformer": "3", "shape": "C1-C2-O3-C4 173°; C2-O3-C4-C5 -175°; C9-C10-N11-C12 -76°; C10-N11-C12-C13 -169°", "delta_e_ev": 0.123}
{"conformer": "4", "shape": "C1-C2-O3-C4 -100°; C2-O3-C4-C5 -170°; C9-C10-N11-C12 47°; C10-N11-C12-C13 178°", "delta_e_ev": 0.170}
{"conformer": "5", "shape": "C1-C2-O3-C4 -74°; C2-O3-C4-C5 -153°; C9-C10-N11-C12 -78°; C10-N11-C12-C13 -175°", "delta_e_ev": 0.193}

CCO[C@@H]1CCOCC[C@H](NC(C)=O)O1:

{"conformer": "1", "shape": "C1-C2-O3-C4 77°; C2-O3-C4-C5 -174°; C9-C10-N11-C12 154°; C10-N11-C12-C13 176°", "delta_e_ev": 0.000}
{"conformer": "2", "shape": "C1-C2-O3-C4 174°; C2-O3-C4-C5 -174°; C9-C10-N11-C12 152°; C10-N11-C12-C13 171°", "delta_e_ev": 0.009}
{"conformer": "3", "shape": "C1-C2-O3-C4 78°; C2-O3-C4-C5 -172°; C9-C10-N11-C12 154°; C10-N11-C12-C13 172°", "delta_e_ev": 0.039}
{"conformer": "4", "shape": "C1-C2-O3-C4 -101°; C2-O3-C4-C5 -172°; C9-C10-N11-C12 151°; C10-N11-C12-C13 174°", "delta_e_ev": 0.045}
{"conformer": "5", "shape": "C1-C2-O3-C4 177°; C2-O3-C4-C5 -174°; C9-C10-N11-C12 86°; C10-N11-C12-C13 -180°", "delta_e_ev": 0.074}

CCO[C@@H]1CCS1:

{"conformer": "1", "shape": "C1-C2-O3-C4 -180°; C2-O3-C4-C5 175°", "delta_e_ev": 0.000}
{"conformer": "2", "shape": "C1-C2-O3-C4 179°; C2-O3-C4-C5 177°", "delta_e_ev": 0.004}
{"conformer": "3", "shape": "C1-C2-O3-C4 164°; C2-O3-C4-C5 49°", "delta_e_ev": 0.071}
{"conformer": "4", "shape": "C1-C2-O3-C4 178°; C2-O3-C4-C5 53°", "delta_e_ev": 0.076}
{"conformer": "5", "shape": "C1-C2-O3-C4 -177°; C2-O3-C4-C5 -80°", "delta_e_ev": 0.131}

CCO[C@@H]1CCSC[C@H]([Si](C)(C)C)C1:

{"conformer": "1", "shape": "C1-C2-O3-C4 -177°; C2-O3-C4-C5 -154°; C8-C9-Si10-C11 50°", "delta_e_ev": 0.000}
{"conformer": "2", "shape": "C1-C2-O3-C4 -168°; C2-O3-C4-C5 -67°; C8-C9-Si10-C11 -72°", "delta_e_ev": 0.027}
{"conformer": "3", "shape": "C1-C2-O3-C4 83°; C2-O3-C4-C5 -152°; C8-C9-Si10-C11 -70°", "delta_e_ev": 0.042}
{"conformer": "4", "shape": "C1-C2-O3-C4 85°; C2-O3-C4-C5 -148°; C8-C9-Si10-C11 -72°", "delta_e_ev": 0.084}
{"conformer": "5", "shape": "C1-C2-O3-C4 -177°; C2-O3-C4-C5 -155°; C8-C9-Si10-C11 64°", "delta_e_ev": 0.088}